**Proton affinities of ClC1C=COC1 (computed, gas phase, 298.15 K, machine-learned potential, ±0.4 kcal/mol)**

ion formed: atom, proton affinity (kcal/mol)
- ClC1C=C[OH+]C1: O, 178.6